Bonds broken and formed, calculated (gas phase, 298.15 K, bond dissociation enthalpies in kJ/mol, ±2 kJ/mol):

COC(=O)CNC(=O)NCCN + hydrogen peroxide (OO) -> NCCNC(=O)NCC(=O)O + methyl hydroperoxide (COO)
Broken: C-O in COC(=O)CNC(=O)NCCN 415.6, O-O in hydrogen peroxide (OO) 209.5
Formed: C-O in NCCNC(=O)NCC(=O)O 459.2, O-O in methyl hydroperoxide (COO) 184.3
ΔH = 625.1 - 643.5 = -18.4 kJ/mol

CSc1ccc(CN)cc1N + hydrogen ([H][H]) -> ammonia (N) + CSc1ccc(CN)cc1
Broken: N-C in CSc1ccc(CN)cc1N 442.6, H-H in hydrogen ([H][H]) 435.4
Formed: N-H in ammonia (N) 448.6, C-H in CSc1ccc(CN)cc1 467.7
ΔH = 878.0 - 916.3 = -38.3 kJ/mol

CC(=O)ON1CCOC(S(C)(=O)=O)C1 + chloromethane (CCl) -> methane (C) + CC(=O)ON1CCOC(Cl)(S(C)(=O)=O)C1
Broken: H-C in CC(=O)ON1CCOC(S(C)(=O)=O)C1 399.2, C-Cl in chloromethane (CCl) 349.7
Formed: H-C in methane (C) 438.0, C-Cl in CC(=O)ON1CCOC(Cl)(S(C)(=O)=O)C1 332.0
ΔH = 748.9 - 770.0 = -21.1 kJ/mol

CC(S)O[N+](=O)[O-] + hydrogen ([H][H]) -> CC(O)S + O=[NH+][O-]
Broken: O-N in CC(S)O[N+](=O)[O-] 161.2, H-H in hydrogen ([H][H]) 435.4
Formed: O-H in CC(O)S 436.9, N-H in O=[NH+][O-] 294.5
ΔH = 596.6 - 731.4 = -134.8 kJ/mol

S=C(Br)CCc1ccccc1 + ammonia (N) -> NC(=S)CCc1ccccc1 + hydrogen bromide (Br)
Broken: C-Br in S=C(Br)CCc1ccccc1 270.6, N-H in ammonia (N) 448.6
Formed: C-N in NC(=S)CCc1ccccc1 413.4, Br-H in hydrogen bromide (Br) 364.7
ΔH = 719.2 - 778.1 = -58.9 kJ/mol

C=CCNC(=O)CC(N)=O + methane (C) -> methylamine (CN) + C=CCNC(=O)CC=O
Broken: N-C in C=CCNC(=O)CC(N)=O 425.2, C-H in methane (C) 438.0
Formed: N-C in methylamine (CN) 352.4, C-H in C=CCNC(=O)CC=O 377.0
ΔH = 863.2 - 729.4 = 133.8 kJ/mol